# Bonds broken and formed (calculated, isolated molecules, 298.15 K, bond dissociation enthalpies in kcal/mol, ±0.5 kcal/mol)

OCCC1OC1B(O)O + methane (C) → CCC1OC1B(O)O + methanol (CO)
Broken: C-C in OCCC1OC1B(O)O 84.3, C-H in methane (C) 104.7
Formed: C-C in CCC1OC1B(O)O 87.8, C-H in methanol (CO) 96.0
ΔH = 189.0 - 183.8 = 5.2 kcal/mol